Calculated reaction enthalpies from bond strengths (isolated molecules, 298.15 K, bond dissociation enthalpies in kcal/mol, ±0.5 kcal/mol):

C#CC=CC(O)C(F)F + chlorine (ClCl) → hydrogen chloride (Cl) + C#CC=CC(O)(Cl)C(F)F: ΔH -30.0 kcal/mol
  broken: H-C in C#CC=CC(O)C(F)F 77.7, Cl-Cl in chlorine (ClCl) 57.8
  formed: H-Cl in hydrogen chloride (Cl) 103.0, C-Cl in C#CC=CC(O)(Cl)C(F)F 62.5